Calculated isomers (gas phase, 298.15 K)

**C7H8F3NO2 (±0.2 kcal/mol)**

isomer: enthalpy above the lowest of these (kcal/mol)
CC(=O)N/C=C\[C@H](C=O)C(F)(F)F: 0.0
CC(=O)N/C=C/[C@H](C=O)C(F)(F)F: 2.8

**C7H15NSi (±0.19 kcal/mol)**

C=CC/C=C/N(C)C[SiH3]: 0.0
C=CC/C=C\N(C)C[SiH3]: 2.3

**C10H16O3 (±0.2 kcal/mol)**

COC[C@H]1CCC=C[C@@H]1C(=O)OC: 0.0
COC[C@H]1CCC=C[C@H]1C(=O)OC: 0.5

**C3H6FNO3S (±0.19 kcal/mol)**

CS(=O)(=O)C/C(F)=N/O: 0.0
CS(=O)(=O)C/C(F)=N\O: 0.5

**C10H10N2O (±0.2 kcal/mol)**

N#Cc1ccc([C@H]2O[C@@H]2CN)cc1: 0.0
N#Cc1ccc([C@H]2O[C@H]2CN)cc1: 1.6

**C3H8N2O3Si (±0.4 kcal/mol)**

COC(=O)NC(=O)N[SiH3]: 0.0
NC(=O)[C@H](N[SiH3])C(=O)O: 7.7
NC(=O)N[C@H]([SiH3])C(=O)O: 16.5
CC(=O)ONC(=O)N[SiH3]: 42.4
O=C(C[SiH3])NC[N+](=O)[O-]: 96.7
O=CN(C[SiH3])C[N+](=O)[O-]: 111.7